A molecule relaxed and distorted: computed positions (nm); atoms in the order of the SMILES, hydrogens last

**O=C=C(CF)Cc1ccc([N+](=O)[O-])cc1**

31.6 kJ/mol higher:
atom x y z
O1 0.3385 -0.0399 -0.3083
C2 0.2302 -0.0195 -0.2699
C3 0.1137 0.0086 -0.2257
C4 0.0509 0.1415 -0.2415
F5 -0.0541 0.1352 -0.3318
C6 0.0304 -0.1046 -0.1586
C7 -0.0113 -0.0717 -0.0174
C8 0.0864 -0.0676 0.0818
C9 0.0496 -0.0302 0.2124
C10 -0.0837 0.0001 0.2409
N11 -0.1183 0.0419 0.3737
O12 -0.0357 0.0448 0.4567
O13 -0.2383 0.0651 0.3924
C14 -0.1811 -0.0006 0.1395
C15 -0.1432 -0.0379 0.0096
H16 0.0073 0.1755 -0.1502
H17 0.1237 0.2125 -0.2787
H18 -0.0575 -0.1222 -0.2211
H19 0.0897 -0.1967 -0.1524
H20 0.1866 -0.0925 0.0640
H21 0.1189 -0.0287 0.2949
H22 -0.2820 0.0293 0.1611
H23 -0.2200 -0.0359 -0.0695

Relaxed:
atom x y z
O1 0.3401 -0.0397 -0.3078
C2 0.2324 -0.0190 -0.2696
C3 0.1112 0.0043 -0.2234
C4 0.0513 0.1392 -0.2418
F5 -0.0537 0.1333 -0.3335
C6 0.0304 -0.1064 -0.1591
C7 -0.0107 -0.0699 -0.0187
C8 0.0843 -0.0664 0.0837
C9 0.0485 -0.0305 0.2127
C10 -0.0839 0.0026 0.2376
N11 -0.1225 0.0414 0.3739
O12 -0.0348 0.0443 0.4589
O13 -0.2400 0.0685 0.3938
C14 -0.1805 0.0007 0.1387
C15 -0.1427 -0.0358 0.0100
H16 0.0085 0.1752 -0.1482
H17 0.1239 0.2112 -0.2790
H18 -0.0585 -0.1250 -0.2195
H19 0.0884 -0.1986 -0.1579
H20 0.1871 -0.0920 0.0619
H21 0.1204 -0.0279 0.2931
H22 -0.2823 0.0275 0.1628
H23 -0.2167 -0.0375 -0.0689